Relaxed molecules: computed positions (Å); atoms in no particular order

atom x y z
C1 1.237 0.624 2.701
C2 2.411 1.271 3.291
O3 2.294 -0.149 3.292
H4 -0.337 -1.097 -3.228
H5 2.012 0.449 0.672
C6 -0.768 1.721 -1.270
H7 -1.439 -2.916 -1.043
H8 2.326 1.743 4.261
H9 0.005 2.511 -1.233
C10 -0.777 -2.117 -0.710
H11 0.232 -2.359 -1.052
H12 0.702 0.197 -1.318
H13 -2.002 -1.656 -3.102
C14 -0.092 0.424 0.632
H15 -1.671 0.067 -3.241
C16 -0.282 0.343 -0.857
O17 -1.907 1.990 -1.563
H18 -0.765 -2.115 0.378
C19 1.092 0.498 1.243
C20 -1.316 -0.864 -2.805
C21 -1.229 -0.780 -1.286
H22 3.178 1.665 2.634
H23 0.316 0.623 3.274
H24 -2.220 -0.538 -0.894
H25 -1.002 0.462 1.225

Bonds of each atom but hydrogen, with their lengths:
C1: C2 1.465, O3 1.437, C19 1.471, H23 1.085
C2: C1 1.465, O3 1.425, H8 1.082, H22 1.084
O3: C1 1.437, C2 1.425
C6: H9 1.106, C16 1.518, O17 1.206
C10: H7 1.090, H11 1.093, H18 1.088, C21 1.524
C14: C16 1.503, C19 1.334, H25 1.087
C16: C6 1.518, H12 1.096, C14 1.503, C21 1.530
O17: C6 1.206
C19: C1 1.471, H5 1.084, C14 1.334
C20: H4 1.092, H13 1.089, H15 1.088, C21 1.524
C21: C10 1.524, C16 1.530, C20 1.524, H24 1.093

Double bonds: C6=O17, C14=C19

SMILES: CC(C)[C@@H](C=O)/C=C/[C@@H]1CO1

Atoms in the order of the SMILES: C10, C21, C20, C16, C6, O17, C14, C19, C1, C2, O3


atom x y z
H1 -3.100 -0.746 1.601
H2 1.318 2.563 -1.987
H3 3.483 1.845 0.095
O4 -1.816 -2.519 2.850
C5 1.833 1.824 -1.373
H6 -3.079 -1.622 0.055
C7 0.814 1.069 -0.543
O8 -0.067 0.406 -1.438
C9 -1.324 -0.467 0.431
C10 -1.067 -0.305 -0.871
H11 3.735 4.250 0.254
H12 -0.962 -3.386 -0.053
C13 2.993 3.814 -0.398
H14 0.247 1.757 0.090
H15 -2.467 -4.168 0.404
C16 2.847 2.494 -0.498
C17 -1.943 -2.523 1.646
C18 -2.475 -1.306 0.907
H19 -0.700 -0.016 1.190
H20 2.319 1.114 -2.044
H21 -1.015 -4.434 1.392
H22 1.301 0.333 0.104
C23 -1.560 -3.707 0.798
H24 -1.692 -0.756 -1.631
H25 2.376 4.489 -0.976

Bonds of each atom but hydrogen, with their lengths:
O4: C17 1.211
C5: H2 1.090, C7 1.516, C16 1.498, H20 1.091
C7: C5 1.516, O8 1.420, H14 1.093, H22 1.094
O8: C7 1.420, C10 1.352
C9: C10 1.337, C18 1.502, H19 1.081
C10: O8 1.352, C9 1.337, H24 1.082
C13: H11 1.080, C16 1.332, H25 1.082
C16: H3 1.085, C5 1.498, C13 1.332
C17: O4 1.211, C18 1.520, C23 1.506
C18: H1 1.089, H6 1.091, C9 1.502, C17 1.520
C23: H12 1.089, H15 1.091, C17 1.506, H21 1.086

Double bonds: O4=C17, C9=C10, C13=C16

SMILES: C=CCCO/C=C/CC(C)=O

Atoms in the order of the SMILES: C13, C16, C5, C7, O8, C10, C9, C18, C17, C23, O4